Conformers of CC(=O)OC[C@@H](F)C(F)(F)F (calculated, isolated molecules, atoms numbered as in the SMILES, hydrogens last, machine-learned potential, ±0.4 kJ/mol):

conformer: shape | ΔE (kJ/mol)
- 1: C1-C2-O4-C5 179°; C2-O4-C5-C6 79°; O4-C5-C6-F7 64°; C5-C6-C8-F9 -176° | 0.0
- 2: C1-C2-O4-C5 179°; C2-O4-C5-C6 -178°; O4-C5-C6-F7 70°; C5-C6-C8-F9 -177° | 1.9
- 3: C1-C2-O4-C5 -180°; C2-O4-C5-C6 -76°; O4-C5-C6-F7 -178°; C5-C6-C8-F9 71° | 2.9
- 4: C1-C2-O4-C5 178°; C2-O4-C5-C6 -114°; O4-C5-C6-F7 68°; C5-C6-C8-F9 63° | 4.8
- 5: C1-C2-O4-C5 -179°; C2-O4-C5-C6 179°; O4-C5-C6-F7 -63°; C5-C6-C8-F9 52° | 6.0